**Geometry, computed (isolated molecules, Å, at the energy minimum)**

NS(=O)(=O)[C@]1(OC(F)(F)F)C[C@@H]1Cl, C4H5ClF3NO3S:

Rotational constants (GHz): 0.986, 0.503, 0.399

18
NS(=O)(=O)[C@]1(OC(F)(F)F)C[C@@H]1Cl C4H5ClF3NO3S
S 1.34 0.90 0.40
C -1.72 -0.46 1.47
H 1.33 -1.84 -0.41
O 1.11 1.20 1.77
C 0.29 -1.59 -0.47
H 0.37 2.84 -0.12
Cl 0.99 -0.13 -2.81
C -0.01 -0.15 -0.13
H 1.26 2.19 -1.42
O 2.53 0.28 -0.07
H -0.43 -2.34 -0.18
F -2.58 0.30 2.11
N 1.16 2.29 -0.42
O -1.23 0.26 0.43
F -2.38 -1.54 1.03
H -1.13 -0.69 -1.91
C -0.11 -0.63 -1.55
F -0.79 -0.89 2.30

NS(=O)(=O)[C@]1(OC(F)(F)F)CSCN(C(F)F)C1, C6H9F5N2O3S2:

Rotational constants (GHz): 0.479, 0.303, 0.275

27
NS(=O)(=O)[C@]1(OC(F)(F)F)CSCN(C(F)F)C1 C6H9F5N2O3S2
C 0.89 -0.86 0.35
S 0.35 2.00 1.64
O 2.06 -0.21 -2.27
H 1.10 0.56 3.38
C -2.20 0.73 -0.81
O 0.03 1.06 -2.96
F -2.54 0.27 -2.01
H 1.79 1.65 -0.25
H -0.92 -1.32 -3.11
C 0.21 0.25 -0.48
F -3.25 0.57 -0.01
H 2.27 0.62 2.06
C 0.71 1.63 -0.09
F -0.39 -1.27 3.67
H 0.50 -1.82 0.04
H -1.37 -0.42 2.18
C 1.21 0.54 2.30
C -0.54 -1.11 2.33
H 0.59 -2.08 -2.98
N -0.06 -1.42 -2.60
S 0.65 0.00 -2.23
F -1.96 2.03 -0.93
N 0.72 -0.72 1.79
H 0.27 2.41 -0.70
F -0.89 -2.31 1.81
O -1.19 0.02 -0.26
H 1.95 -0.82 0.14